## Calculated isomers (gas phase, 298.15 K)

### C16H13N5O (±4 kJ/mol)

{"isomer": "O[C@@H](Cn1ccc2nc3nnccc3nc21)c1ccccc1", "relative_enthalpy_kj_per_mol": 187.4}
{"isomer": "O=C(Nc1cncc(Cc2ccccn2)c1)c1ccncn1", "relative_enthalpy_kj_per_mol": 62.3}
{"isomer": "O=C(Nc1cnccn1)N1CCc2c1ccc1ccncc21", "relative_enthalpy_kj_per_mol": 27.9}
{"isomer": "O=C(Nc1cncc2ccccc12)c1ncnc2c1CCN2", "relative_enthalpy_kj_per_mol": 0.0}
{"isomer": "CC(=O)Nc1ccc2ccncc2c1/C=N/c1ccnnc1", "relative_enthalpy_kj_per_mol": 165.6}

### C6H9BrO2 (±1.7 kJ/mol)

{"isomer": "O=C(CC1CC1)OCBr", "relative_enthalpy_kj_per_mol": 72.7}
{"isomer": "COC/C=C/C(=O)CBr", "relative_enthalpy_kj_per_mol": 127.0}
{"isomer": "O=C(CBr)OCC1CC1", "relative_enthalpy_kj_per_mol": 76.2}
{"isomer": "CC(=O)CCC(=O)CBr", "relative_enthalpy_kj_per_mol": 0.0}

### C11H15ClN2O (±1 kJ/mol)

{"isomer": "CO/C(Cc1ccc(Cl)cc1)=N/CCN", "relative_enthalpy_kj_per_mol": 0.0}
{"isomer": "CO/C(Cc1ccc(Cl)cc1)=N\\CCN", "relative_enthalpy_kj_per_mol": 17.2}

### C7H10N4O4S2 (±3 kJ/mol)

{"isomer": "NS(=O)(=O)[C@@H]1CSC[C@@H]1C(=O)Nc1conn1", "relative_enthalpy_kj_per_mol": 0.0}
{"isomer": "CO[C@@]1(S(=O)(=O)c2nnsn2)CC[C@H]1C(N)=O", "relative_enthalpy_kj_per_mol": 82.8}